**Bonds broken and formed (computed, isolated molecules, 298.15 K, bond dissociation enthalpies in kJ/mol, machine-learned potential, ±2 kJ/mol)**

CCc1nccc([N+](=O)[O-])n1 + hydrogen bromide, Br -> O=[N+]([O-])c1ccnc(Br)n1 + ethane, CC
Broken: C-C in CCc1nccc([N+](=O)[O-])n1 435, Br-H in hydrogen bromide, Br 365
Formed: C-Br in O=[N+]([O-])c1ccnc(Br)n1 325, C-H in ethane, CC 423
ΔH = 800 - 748 = 52 kJ/mol